**Bonds broken and formed, calculated (isolated molecules, 298.15 K, bond dissociation enthalpies in kJ/mol, from a machine-learned potential, ±2 kJ/mol)**

CC(=O)Oc1ccncc1C + CCl (chloromethane) → C (methane) + CC(=O)Oc1ccncc1CCl
Broken: H-C in CC(=O)Oc1ccncc1C 378.6, C-Cl in CCl (chloromethane) 349.7
Formed: H-C in C (methane) 438.0, C-Cl in CC(=O)Oc1ccncc1CCl 302.1
ΔH = 728.3 - 740.1 = -11.8 kJ/mol

CC(=O)Oc1ccncc1C(C)C + S (hydrogen sulfide) → CC(=O)S + CC(C)c1cnccc1O
Broken: C-O in CC(=O)Oc1ccncc1C(C)C 332.9, S-H in S (hydrogen sulfide) 380.5
Formed: C-S in CC(=O)S 310.1, O-H in CC(C)c1cnccc1O 382.9
ΔH = 713.4 - 693.0 = 20.4 kJ/mol

CC(=O)Oc1ccncc1C(F)(F)F + Br (hydrogen bromide) → FC(F)(F)c1cnccc1Br + CC(=O)O (acetic acid)
Broken: C-O in CC(=O)Oc1ccncc1C(F)(F)F 417.4, Br-H in Br (hydrogen bromide) 364.7
Formed: C-Br in FC(F)(F)c1cnccc1Br 332.3, O-H in CC(=O)O (acetic acid) 457.3
ΔH = 782.1 - 789.6 = -7.5 kJ/mol

CC(=O)Oc1ccncc1N(C)C + C (methane) → CC (ethane) + CN(C)c1cnccc1OC=O
Broken: C-C in CC(=O)Oc1ccncc1N(C)C 389.9, C-H in C (methane) 438.0
Formed: C-C in CC (ethane) 376.5, C-H in CN(C)c1cnccc1OC=O 406.6
ΔH = 827.9 - 783.1 = 44.8 kJ/mol